Computed effects of one substituent (isolated molecules, 298.15 K, machine-learned potential, ±0.5 kcal/mol)

Bond dissociation enthalpy

| substituent | molecule | product | bond dissociation enthalpy (kcal/mol) |
| --- | --- | --- | --- |
| acetoxy | COc1cccc(S(=O)(=O)NCOC(C)=O)c1 | COc1[c]c(S(=O)(=O)NCOC(C)=O)ccc1 + [H] | 111.8 |
| formyl | COc1cccc(S(=O)(=O)NCC=O)c1 | COc1[c]c(S(=O)(=O)NCC=O)ccc1 + [H] | 113.5 |
| tert-butyl | COc1cccc(S(=O)(=O)NCC(C)(C)C)c1 | COc1[c]c(S(=O)(=O)NCC(C)(C)C)ccc1 + [H] | 114.1 |
| carbamoyl | COc1cccc(S(=O)(=O)NCC(N)=O)c1 | COc1[c]c(S(=O)(=O)NCC(N)=O)ccc1 + [H] | 114.1 |
| isopropyl | COc1cccc(S(=O)(=O)NCC(C)C)c1 | COc1[c]c(S(=O)(=O)NCC(C)C)ccc1 + [H] | 114.2 |
| chloro | COc1cccc(S(=O)(=O)NCCl)c1 | COc1[c]c(S(=O)(=O)NCCl)ccc1 + [H] | 114.2 |
| cyano | COc1cccc(S(=O)(=O)NCC#N)c1 | COc1[c]c(S(=O)(=O)NCC#N)ccc1 + [H] | 114.2 |
| amino | COc1cccc(S(=O)(=O)NCN)c1 | COc1[c]c(S(=O)(=O)NCN)ccc1 + [H] | 114.2 |
| methyl | CCNS(=O)(=O)c1cccc(OC)c1 | CCNS(=O)(=O)c1[c]c(OC)ccc1 + [H] | 114.3 |
| methoxycarbonyl | COC(=O)CNS(=O)(=O)c1cccc(OC)c1 | COC(=O)CNS(=O)(=O)c1[c]c(OC)ccc1 + [H] | 114.3 |
| mercapto | COc1cccc(S(=O)(=O)NCS)c1 | COc1[c]c(S(=O)(=O)NCS)ccc1 + [H] | 114.3 |
| nitro | COc1cccc(S(=O)(=O)NC[N+](=O)[O-])c1 | COc1[c]c(S(=O)(=O)NC[N+](=O)[O-])ccc1 + [H] | 114.4 |

| substituent | molecule | product | bond dissociation enthalpy (kcal/mol) |
| --- | --- | --- | --- |
| phenyl | NC(C(=O)OCC1CC1)c1ccccc1 | NC(C([O])=O)c1ccccc1 + [CH2]C1CC1 | 87.9 |
| acetoxy | CC(=O)OC(N)C(=O)OCC1CC1 | CC(=O)OC(N)C([O])=O + [CH2]C1CC1 | 88.1 |
| methoxy | COC(N)C(=O)OCC1CC1 | COC(N)C([O])=O + [CH2]C1CC1 | 88.4 |
| carbamoyl | NC(=O)C(N)C(=O)OCC1CC1 | NC(=O)C(N)C([O])=O + [CH2]C1CC1 | 88.6 |
| acetamido | CC(=O)NC(N)C(=O)OCC1CC1 | CC(=O)NC(N)C([O])=O + [CH2]C1CC1 | 88.7 |
| carboxy | NC(C(=O)O)C(=O)OCC1CC1 | NC(C([O])=O)C(=O)O + [CH2]C1CC1 | 89.5 |
| trifluoromethyl | NC(C(=O)OCC1CC1)C(F)(F)F | NC(C([O])=O)C(F)(F)F + [CH2]C1CC1 | 89.8 |
| fluoro | NC(F)C(=O)OCC1CC1 | NC(F)C([O])=O + [CH2]C1CC1 | 90.0 |
| chloro | NC(Cl)C(=O)OCC1CC1 | NC(Cl)C([O])=O + [CH2]C1CC1 | 90.8 |
| methylsulfonyl | CS(=O)(=O)C(N)C(=O)OCC1CC1 | CS(=O)(=O)C(N)C([O])=O + [CH2]C1CC1 | 90.8 |
| bromo | NC(Br)C(=O)OCC1CC1 | NC(Br)C([O])=O + [CH2]C1CC1 | 91.1 |
| nitro | NC(C(=O)OCC1CC1)[N+](=O)[O-] | NC(C([O])=O)[N+](=O)[O-] + [CH2]C1CC1 | 91.9 |

Proton affinity

| substituent | molecule | product | proton affinity (kcal/mol) |
| --- | --- | --- | --- |
| nitro | O=C(O)c1cc([N+](=O)[O-])no1 | O=C(O)c1cc([N+](=O)[O-])[nH+]o1 | 183.4 |
| fluoro | O=C(O)c1cc(F)no1 | O=C(O)c1cc(F)[nH+]o1 | 190.3 |
| formyl | O=Cc1cc(C(=O)O)on1 | O=Cc1cc(C(=O)O)o[nH+]1 | 191.6 |
| bromo | O=C(O)c1cc(Br)no1 | O=C(O)c1cc(Br)[nH+]o1 | 195.6 |
| H | O=C(O)c1ccno1 | O=C(O)c1cc[nH+]o1 | 197.1 |
| ethynyl | C#Cc1cc(C(=O)O)on1 | C#Cc1cc(C(=O)O)o[nH+]1 | 199.0 |
| methoxycarbonyl | COC(=O)c1cc(C(=O)O)on1 | COC(=O)c1cc(C(=O)O)o[nH+]1 | 199.2 |
| mercapto | O=C(O)c1cc(S)no1 | O=C(O)c1cc(S)[nH+]o1 | 199.7 |
| ethyl | CCc1cc(C(=O)O)on1 | CCc1cc(C(=O)O)o[nH+]1 | 204.9 |
| acetoxy | CC(=O)Oc1cc(C(=O)O)on1 | CC(=O)Oc1cc(C(=O)O)o[nH+]1 | 206.6 |
| phenyl | O=C(O)c1cc(-c2ccccc2)no1 | O=C(O)c1cc(-c2ccccc2)[nH+]o1 | 207.1 |
| aminomethyl | NCc1cc(C(=O)O)on1 | NCc1cc(C(=O)O)o[nH+]1 | 209.8 |